## Tautomers, calculated (gas phase, 298.15 K, from a machine-learned potential, ±0.3 kcal/mol)

tautomer A,tautomer B,ΔH (A to B) (kcal/mol),ΔG (A to B) (kcal/mol),B at equilibrium (%)
NCC(S)C(=O)O,N=CC(S)C(O)O,19.4,19.0,<1
NCC(S)C(=O)O,NC=C(S)C(O)O,17.7,17.2,<1
NCC(S)C(=O)O,NCC(=S)C(O)O,25.4,25.3,<1
NCC(S)C(=O)O,NCC(S)=C(O)O,16.4,16.7,<1
N#CCNC(=O)NCC(F)(F)F,N#CCNC(O)=NCC(F)(F)F,15.8,16.3,<1
N#CCNC(=O)NCC(F)(F)F,N#CCN=C(O)NCC(F)(F)F,14.8,15.3,<1